Proton affinities, calculated (isolated molecules, 298.15 K, from a machine-learned potential, ±2 kJ/mol):

C1CCCC(CCCC2CCNC2)CCC1

| ion formed | atom | proton affinity (kJ/mol) |
| --- | --- | --- |
| C1CCCC(CCCC2CC[NH2+]C2)CCC1 | N | 966.3 |

CSCC(=O)Nc1cccc(OC(C)=O)c1

| ion formed | atom | proton affinity (kJ/mol) |
| --- | --- | --- |
| CSCC(=[OH+])Nc1cccc(OC(C)=O)c1 | O | 901.2 |
| CSCC(=O)Nc1cccc(OC(C)=[OH+])c1 | O | 874.2 |
| CSCC(=O)Nc1cccc([OH+]C(C)=O)c1 | O | 774.6 |

C#Cc1cc(N)c(CC)o1

| ion formed | atom | proton affinity (kJ/mol) |
| --- | --- | --- |
| C#Cc1cc([NH3+])c(CC)o1 | N | 879.3 |

CC(S)CCCN

| ion formed | atom | proton affinity (kJ/mol) |
| --- | --- | --- |
| CC(S)CCC[NH3+] | N | 951.3 |
| CC([SH2+])CCCN | S | 846.9 |

Cc1ccc(C(=O)C2CC2)cc1

| ion formed | atom | proton affinity (kJ/mol) |
| --- | --- | --- |
| Cc1ccc(C(=[OH+])C2CC2)cc1 | O | 892.0 |

OB(O)n1cccc1

| ion formed | atom | proton affinity (kJ/mol) |
| --- | --- | --- |
| OB([OH2+])n1cccc1 | O | 736.1 |

CC(=O)CCSCc1cccs1

| ion formed | atom | proton affinity (kJ/mol) |
| --- | --- | --- |
| CC(=[OH+])CCSCc1cccs1 | O | 877.7 |
| CC(=O)CC[SH+]Cc1cccs1 | S | 872.4 |